Conformers, computed (isolated molecules, atoms numbered as in the SMILES, hydrogens last, machine-learned potential, ±0.4 kJ/mol)

C[S@](=O)[C@@H]1C(=O)OC[C@H]1c1ccc(C#N)cc1:

conformer: shape | ΔE (kJ/mol)
- 1: C1-S2-C4-C5 -79°; C8-C9-C10-C11 32° | 0.00
- 2: C1-S2-C4-C5 -80°; C8-C9-C10-C11 -126° | 4.06
- 3: C1-S2-C4-C5 -162°; C8-C9-C10-C11 -119° | 6.04
- 4: C1-S2-C4-C5 -166°; C8-C9-C10-C11 43° | 6.48

C[S@](=O)[C@@H]1C(=O)OC[C@@H]1c1ccc(C#N)cc1:

- 1: C1-S2-C4-C5 -70°; C8-C9-C10-C11 -33° | 0.00
- 2: C1-S2-C4-C5 -61°; C8-C9-C10-C11 144° | 13.02
- 3: C1-S2-C4-C5 -168°; C8-C9-C10-C11 -34° | 14.16
- 4: C1-S2-C4-C5 -178°; C8-C9-C10-C11 -50° | 24.33

CCNC(=O)[C@H](N)S:

- 1: C1-C2-N3-C4 84°; C2-N3-C4-O5 4°; N3-C4-C6-N7 -13°; C4-C6-N7-H16 161°; C4-C6-S8-H18 -29° | 0.00
- 2: C1-C2-N3-C4 -84°; C2-N3-C4-O5 -2°; N3-C4-C6-N7 -19°; C4-C6-N7-H16 -83°; C4-C6-S8-H18 -28° | 0.27
- 3: C1-C2-N3-C4 -83°; C2-N3-C4-O5 -5°; N3-C4-C6-N7 24°; C4-C6-N7-H16 74°; C4-C6-S8-H18 65° | 6.58
- 4: C1-C2-N3-C4 -159°; C2-N3-C4-O5 2°; N3-C4-C6-N7 149°; C4-C6-N7-H16 37°; C4-C6-S8-H18 74° | 6.97

C=C(C)/C=C\C(=C)Cc1ccccc1:

- 1: C1-C2-C4-C5 -60°; C4-C5-C6-C7 172°; C5-C6-C8-C9 -56°; C6-C8-C9-C10 -30° | 0.00
- 2: C1-C2-C4-C5 172°; C4-C5-C6-C7 -62°; C5-C6-C8-C9 -75°; C6-C8-C9-C10 -91° | 2.97
- 3: C1-C2-C4-C5 173°; C4-C5-C6-C7 -65°; C5-C6-C8-C9 176°; C6-C8-C9-C10 -90° | 5.93

CP(C)[C@H](C=O)CCl:

- 1: C1-P2-C4-C5 38°; P2-C4-C5-O6 85°; P2-C4-C7-Cl8 -177° | 0.00
- 2: C1-P2-C4-C5 83°; P2-C4-C5-O6 -101°; P2-C4-C7-Cl8 -166° | 2.69
- 3: C1-P2-C4-C5 -55°; P2-C4-C5-O6 -92°; P2-C4-C7-Cl8 -168° | 6.44
- 4: C1-P2-C4-C5 -55°; P2-C4-C5-O6 -102°; P2-C4-C7-Cl8 -69° | 6.95
- 5: C1-P2-C4-C5 70°; P2-C4-C5-O6 -116°; P2-C4-C7-Cl8 -90° | 8.67

CC/C(=N/O)[S@](C)=O:

- 1: C1-C2-C3-N4 109°; C3-N4-O5-H14 -175°; C2-C3-S6-C7 108° | 0.00
- 2: C1-C2-C3-N4 -97°; C3-N4-O5-H14 -175°; C2-C3-S6-C7 107° | 0.16
- 3: C1-C2-C3-N4 2°; C3-N4-O5-H14 -175°; C2-C3-S6-C7 105° | 0.83
- 4: C1-C2-C3-N4 101°; C3-N4-O5-H14 18°; C2-C3-S6-C7 -99°; hydrogen bond O5-H···O8 1.73 Å | 12.03